Bond lengths and angles, calculated (gas phase, atoms numbered as in the SMILES, hydrogens last):

**COC(=O)[C@H](O)C=O**

bond: length (Å)
C1-O2: 1.436
O2-C3: 1.325
C3=O4: 1.206
C3-C5: 1.525
C5-O6: 1.384
C5-C7: 1.520
C7=O8: 1.205
C1-H9: 1.083
C1-H10: 1.086
C1-H11: 1.086
C5-H12: 1.096
O6-H13: 0.967
C7-H14: 1.098

angle: value (degrees)
C1-O2-C3: 114.2
O2-C3-O4: 125.4
O2-C3-C5: 113.4
O4-C3-C5: 121.1
C3-C5-O6: 115.4
C3-C5-C7: 106.7
O6-C5-C7: 111.2
C5-C7-O8: 120.4

**CCc1c(C)nn(/C(C)=N/c2nc(CN)ns2)c1S(C)(=O)=O**

bond: length (Å)
C1-C2: 1.529
C2-C3: 1.495
C3:C4: 1.424
C4-C5: 1.489
C4:N6: 1.320
N6:N7: 1.353
N7-C8: 1.402
C8-C9: 1.492
C8=N10: 1.271
N10-C11: 1.380
C11:N12: 1.307
N12:C13: 1.374
C13-C14: 1.501
C14-N15: 1.458
C13:N16: 1.312
N16:S17: 1.655
N7:C18: 1.382
C18-S19: 1.769
S19-C20: 1.761
S19=O21: 1.433
S19=O22: 1.430
C18:C3: 1.379
S17:C11: 1.721
C1-H23: 1.089
C1-H24: 1.087
C1-H25: 1.090
C2-H26: 1.092
C2-H27: 1.086
C5-H28: 1.089
C5-H29: 1.087
C5-H30: 1.090
C9-H31: 1.088
C9-H32: 1.085
C9-H33: 1.087
C14-H34: 1.090
C14-H35: 1.087
N15-H36: 1.012
N15-H37: 1.012
C20-H38: 1.088
C20-H39: 1.087
C20-H40: 1.084

angle: value (degrees)
C1-C2-C3: 112.0
C2-C3-C4: 124.4
C2-C3-C18: 131.3
C4-C3-C18: 104.3
C3-C4-C5: 127.4
C3-C4-N6: 111.8
C5-C4-N6: 120.8
C4-N6-N7: 105.8
N6-N7-C8: 118.1
N6-N7-C18: 111.3
C8-N7-C18: 130.4
N7-C8-C9: 115.4
N7-C8-N10: 116.0
C9-C8-N10: 128.6

**NS(=O)(=O)/C(Cl)=C/[C@H]1CCN[C@H]1NC(=O)c1cc[nH]n1**

bond: length (Å)
N1-S2: 1.625
S2=O3: 1.424
S2=O4: 1.423
S2-C5: 1.774
C5-Cl6: 1.723
C5=C7: 1.331
C7-C8: 1.486
C8-C9: 1.526
C9-C10: 1.520
C10-N11: 1.469
N11-C12: 1.454
C12-N13: 1.458
N13-C14: 1.344
C14=O15: 1.230
C14-C16: 1.480
C16:C17: 1.407
C17:C18: 1.374
C18:N19: 1.354
N19:N20: 1.336
C12-C8: 1.551
N20:C16: 1.333
N1-H21: 1.020
N1-H22: 1.011
C7-H23: 1.083
C8-H24: 1.091
C9-H25: 1.087
C9-H26: 1.092
C10-H27: 1.088
C10-H28: 1.095
N11-H29: 1.007
C12-H30: 1.090
N13-H31: 1.008
C17-H32: 1.074
C18-H33: 1.075
N19-H34: 1.003

angle: value (degrees)
N1-S2-O3: 107.8
N1-S2-O4: 107.3
N1-S2-C5: 103.3
O3-S2-O4: 121.9
O3-S2-C5: 105.8
O4-S2-C5: 109.2
S2-C5-Cl6: 114.5
S2-C5-C7: 120.6
Cl6-C5-C7: 124.2
C5-C7-C8: 125.6
C7-C8-C9: 116.2
C7-C8-C12: 112.0
C9-C8-C12: 102.1
C8-C9-C10: 101.5

**NS(=O)(=O)/C(Cl)=C/[C@H]1CCN[C@@H]1NC(=O)c1cc[nH]n1**

bond: length (Å)
N1-S2: 1.620
S2=O3: 1.423
S2=O4: 1.424
S2-C5: 1.778
C5-Cl6: 1.727
C5=C7: 1.332
C7-C8: 1.486
C8-C9: 1.524
C9-C10: 1.533
C10-N11: 1.479
N11-C12: 1.453
C12-N13: 1.445
N13-C14: 1.357
C14=O15: 1.222
C14-C16: 1.486
C16:C17: 1.412
C17:C18: 1.375
C18:N19: 1.351
N19:N20: 1.337
C12-C8: 1.540
N20:C16: 1.332
N1-H21: 1.018
N1-H22: 1.011
C7-H23: 1.084
C8-H24: 1.092
C9-H25: 1.087
C9-H26: 1.092
C10-H27: 1.090
C10-H28: 1.089
N11-H29: 1.009
C12-H30: 1.093
N13-H31: 1.007
C17-H32: 1.075
C18-H33: 1.075
N19-H34: 1.003

angle: value (degrees)
N1-S2-O3: 107.5
N1-S2-O4: 107.8
N1-S2-C5: 104.1
O3-S2-O4: 122.1
O3-S2-C5: 108.2
O4-S2-C5: 105.7
S2-C5-Cl6: 114.3
S2-C5-C7: 120.9
Cl6-C5-C7: 124.2
C5-C7-C8: 125.6
C7-C8-C9: 116.9
C7-C8-C12: 110.6
C9-C8-C12: 100.8
C8-C9-C10: 102.5